Bond dissociation enthalpies of C=CC=CC=CCC (computed, gas phase, 298.15 K, machine-learned potential, ±0.5 kcal/mol)

bond: radicals formed, bond dissociation enthalpy (kcal/mol)
C-C: [CH]=CC=C + [CH]=CCC, 118.6
C-C: [CH]=C + [CH]=CC=CCC, 117.5
C-H: [CH]=CC=CC=CCC + [H], 111.8
C-H: C=CC=CC=[C]CC + [H], 108.8
C-H: C=CC=[C]C=CCC + [H], 103.9
C-H: C=C[C]=CC=CCC + [H], 103.8
C-H: [CH2]CC=CC=CC=C + [H], 101.6
C-C: [CH]=CC=CC=C + [CH2]C, 101.3
C-H: C=[C]C=CC=CCC + [H], 98.2
C-H: C=CC=C[C]=CCC + [H], 97.0
C-H: C=CC=CC=C[CH]C + [H], 76.2
C-C: [CH2]C=CC=CC=C + [CH3], 66.9